Relaxed molecules: calculated positions (nm); atoms in no particular order

{"atoms": ["H", "H", "H", "H", "H", "C", "H", "H", "C", "C", "H", "F", "H", "C", "C", "C", "C", "H", "H", "C", "C", "H", "Si", "C", "H", "H", "C", "C", "H", "H", "H"],
 "positions": [[-0.1258, -0.0312, -0.0954], [0.2126, 0.3367, -0.1056], [0.3229, 0.2542, -0.2157], [0.1513, -0.1363, -0.2031], [0.0799, 0.1497, -0.3861], [-0.1262, -0.0876, 0.1129], [0.2872, -0.0483, -0.2733], [0.3284, 0.2195, -0.0431], [-0.1804, -0.213, 0.0848], [0.0342, 0.0866, 0.0043], [-0.1131, -0.1188, 0.4527], [-0.2128, -0.3539, 0.4155], [0.0895, 0.0745, 0.097], [-0.1847, -0.2671, 0.3166], [-0.1313, -0.1437, 0.3491], [0.2232, -0.0562, -0.1852], [0.0232, 0.1479, -0.2929], [-0.1998, -0.2404, -0.0181], [0.286, -0.0863, -0.1011], [-0.1022, -0.0547, 0.2466], [-0.0998, 0.154, 0.0206], [-0.0571, 0.075, -0.305], [0.1361, 0.1052, -0.1501], [-0.0945, 0.0054, 0.0018], [-0.1376, 0.2134, -0.0615], [-0.0222, 0.2463, -0.2802], [0.2615, 0.2415, -0.1264], [-0.21, -0.3037, 0.186], [-0.2516, -0.4011, 0.1645], [-0.1271, 0.1902, 0.1187], [-0.06, 0.0417, 0.272]]}

Bonds of each atom but hydrogen, with their lengths:
C6: C9 0.1395, C20 0.1398, C24 0.1483
C9: C6 0.1395, H18 0.1082, C28 0.1391
C10: H13 0.1086, C21 0.1509, Si23 0.1859, C24 0.1522
F12: C14 0.1346
C14: F12 0.1346, C15 0.1383, C28 0.1380
C15: H11 0.1081, C14 0.1383, C20 0.1388
C16: H4 0.1091, H7 0.1092, H19 0.1092, Si23 0.1867
C17: H5 0.1091, H22 0.1091, Si23 0.1870, H26 0.1091
C20: C6 0.1398, C15 0.1388, H31 0.1083
C21: C10 0.1509, C24 0.1499, H25 0.1082, H30 0.1081
Si23: C10 0.1859, C16 0.1867, C17 0.1870, C27 0.1867
C24: H1 0.1085, C6 0.1483, C10 0.1522, C21 0.1499
C27: H2 0.1090, H3 0.1091, H8 0.1091, Si23 0.1867
C28: C9 0.1391, C14 0.1380, H29 0.1081

Aromatic bonds: C6:C9, C6:C20, C9:C28, C14:C15, C14:C28, C15:C20

SMILES: C[Si](C)(C)[C@H]1C[C@@H]1c1ccc(F)cc1

Atoms in the order of the SMILES: C16, Si23, C27, C17, C10, C21, C24, C6, C20, C15, C14, F12, C28, C9


{"atoms": ["C", "H", "H", "H", "C", "H", "C", "H", "C", "N", "H", "O", "C", "H", "H", "O", "H", "H", "H", "C", "H", "H", "H", "C", "C", "H"],
 "positions": [[0.0212, -0.2669, 0.027], [0.2784, -0.1804, 0.0065], [-0.0561, 0.3885, -0.0459], [0.2472, -0.0158, -0.0476], [0.0881, -0.0755, 0.1714], [-0.0036, 0.151, -0.1536], [-0.0019, 0.1171, -0.0501], [-0.197, 0.3134, -0.1198], [-0.0256, -0.0311, -0.0446], [-0.1278, -0.0833, -0.1006], [-0.0744, -0.2747, 0.0783], [-0.2073, 0.0159, -0.1621], [-0.1059, 0.1947, 0.0302], [0.1573, -0.142, 0.2232], [-0.0075, -0.0762, 0.2237], [-0.1508, 0.1511, 0.1336], [-0.2808, -0.0358, -0.1958], [0.1973, -0.1526, -0.148], [0.0939, -0.3296, 0.0788], [-0.145, 0.3288, -0.0251], [0.0957, 0.1423, -0.0085], [0.1285, 0.0255, 0.1771], [0.0082, -0.3049, -0.0742], [0.2065, -0.117, -0.0454], [0.0714, -0.1229, 0.0266], [-0.2096, 0.3807, 0.045]]}

Bonds of each atom but hydrogen, with their lengths:
C1: H11 0.1088, H19 0.1091, H23 0.1089, C25 0.1525
C5: H14 0.1091, H15 0.1090, H22 0.1089, C25 0.1533
C7: H6 0.1089, C9 0.1502, C13 0.1526, H21 0.1090
C9: C7 0.1502, N10 0.1277, C25 0.1513
N10: C9 0.1277, O12 0.1412
O12: N10 0.1412, H17 0.0960
C13: C7 0.1526, O16 0.1209, C20 0.1502
O16: C13 0.1209
C20: H3 0.1091, H8 0.1091, C13 0.1502, H26 0.1085
C24: H2 0.1090, H4 0.1091, H18 0.1090, C25 0.1532
C25: C1 0.1525, C5 0.1533, C9 0.1513, C24 0.1532

Double bonds: C9=N10, C13=O16

SMILES: CC(=O)C/C(=N\O)C(C)(C)C

Atoms in the order of the SMILES: C20, C13, O16, C7, C9, N10, O12, C25, C1, C5, C24


{"atoms": ["S", "H", "H", "H", "H", "C", "H", "C", "C", "N", "N", "C", "H"],
 "positions": [[-0.0031, -0.1006, -0.2505], [-0.0714, -0.1013, 0.1025], [-0.1842, 0.0937, -0.1731], [0.1929, 0.0072, -0.0071], [-0.1667, 0.0922, -0.0012], [0.0708, 0.1257, 0.1147], [0.1705, -0.0516, 0.1575], [0.0052, -0.0956, 0.025], [-0.0543, -0.0451, -0.1045], [0.0243, 0.2267, 0.1468], [-0.1486, 0.0492, -0.0904], [0.12, -0.0055, 0.0729], [0.0447, -0.195, 0.0073]]}

Bonds of each atom but hydrogen, with their lengths:
S1: C9 0.1644
C6: N10 0.1157, C12 0.1462
C8: H2 0.1091, C9 0.1512, C12 0.1536, H13 0.1084
C9: S1 0.1644, C8 0.1512, N11 0.1341
N10: C6 0.1157
N11: H3 0.1004, H5 0.1007, C9 0.1341
C12: H4 0.1090, C6 0.1462, H7 0.1088, C8 0.1536

Double bond: S1=C9
Triple bond: C6#N10

SMILES: N#CCCC(N)=S

Atoms in the order of the SMILES: N10, C6, C12, C8, C9, N11, S1


{"atoms": ["H", "H", "H", "H", "C", "C", "H", "C", "H", "C", "C", "H", "C", "H", "H", "H", "H", "C", "H"],
 "positions": [[-0.1859, 0.0108, 0.1433], [-0.1346, 0.1392, -0.066], [0.2217, 0.1941, 0.1415], [0.2106, 0.0896, 0.2936], [0.0743, -0.0815, -0.1129], [0.102, 0.0215, 0.1259], [0.0647, -0.066, 0.1783], [0.059, 0.0378, -0.0154], [-0.2822, -0.046, 0.0067], [-0.0591, -0.0402, -0.1785], [-0.1808, -0.0381, 0.046], [-0.1433, -0.1393, 0.0612], [-0.0931, 0.0397, -0.0504], [0.0658, -0.1766, -0.0603], [0.1636, -0.0837, -0.1749], [0.1064, 0.1264, -0.0581], [-0.043, 0.0253, -0.264], [0.1823, 0.1061, 0.1907], [-0.1284, -0.1192, -0.2069]]}

Bonds of each atom but hydrogen, with their lengths:
C5: C8 0.1548, C10 0.1543, H14 0.1090, H15 0.1087
C6: H7 0.1086, C8 0.1486, C18 0.1334
C8: C5 0.1548, C6 0.1486, C13 0.1561, H16 0.1092
C10: C5 0.1543, C13 0.1548, H17 0.1089, H19 0.1089
C11: H1 0.1090, H9 0.1090, H12 0.1090, C13 0.1518
C13: H2 0.1089, C8 0.1561, C10 0.1548, C11 0.1518
C18: H3 0.1082, H4 0.1080, C6 0.1334

Double bond: C6=C18

SMILES: C=C[C@H]1CC[C@H]1C

Atoms in the order of the SMILES: C18, C6, C8, C5, C10, C13, C11


{"atoms": ["H", "C", "C", "H", "C", "H", "H", "H", "C", "H", "H", "H", "H", "H", "H", "C", "C", "C", "O", "O", "O", "C", "H", "C"],
 "positions": [[-0.1008, -0.1843, 0.0784], [0.142, -0.0626, 0.0867], [-0.172, 0.0006, 0.0035], [0.0587, -0.1001, -0.239], [0.253, -0.043, -0.1674], [-0.1187, -0.1776, -0.0971], [-0.0624, 0.1052, -0.1155], [0.3361, -0.008, 0.1589], [0.1192, -0.0787, -0.1518], [-0.1734, 0.2141, 0.2492], [-0.3462, 0.0041, -0.0746], [0.2955, -0.036, -0.2665], [-0.2124, 0.2496, 0.0797], [-0.3202, 0.1458, 0.1759], [0.4353, 0.0097, -0.0673], [0.2756, -0.0276, 0.0715], [0.3314, -0.0175, -0.0557], [0.0623, -0.0889, -0.0248], [-0.1566, 0.0886, -0.1048], [-0.3064, -0.0362, 0.003], [-0.1383, 0.0606, 0.1241], [-0.2166, 0.1741, 0.1581], [0.0984, -0.0691, 0.1854], [-0.0834, -0.123, -0.0098]]}

Bonds of each atom but hydrogen, with their lengths:
C2: C16 0.1389, C18 0.1396, H23 0.1081
C3: O19 0.1404, O20 0.1393, O21 0.1389, C24 0.1527
C5: C9 0.1394, H12 0.1081, C17 0.1388
C9: H4 0.1083, C5 0.1394, C18 0.1395
C16: C2 0.1389, H8 0.1081, C17 0.1393
C17: C5 0.1388, H15 0.1080, C16 0.1393
C18: C2 0.1396, C9 0.1395, C24 0.1504
O19: C3 0.1404, H7 0.0962
O20: C3 0.1393, H11 0.0961
O21: C3 0.1389, C22 0.1420
C22: H10 0.1085, H13 0.1089, H14 0.1089, O21 0.1420
C24: H1 0.1088, C3 0.1527, H6 0.1089, C18 0.1504

Aromatic bonds: C2:C16, C2:C18, C5:C9, C5:C17, C9:C18, C16:C17

SMILES: COC(O)(O)Cc1ccccc1

Atoms in the order of the SMILES: C22, O21, C3, O19, O20, C24, C18, C2, C16, C17, C5, C9


{"atoms": ["C", "H", "C", "C", "H", "H", "C", "H", "C", "C", "C", "C", "H", "H", "O", "H", "H", "C", "H", "C", "H", "H", "H", "C"],
 "positions": [[-0.2278, 0.0841, -0.3369], [-0.1598, -0.0283, -0.0987], [0.0371, 0.0197, 0.0786], [0.1464, 0.053, 0.1674], [0.273, -0.2031, 0.4497], [-0.1099, 0.014, -0.6838], [0.0166, 0.0826, -0.0389], [0.0848, 0.1614, -0.0692], [-0.1135, 0.1151, -0.2446], [-0.1827, 0.0557, -0.4733], [0.1745, -0.0057, 0.285], [-0.1437, 0.0338, -0.5852], [-0.2966, 0.169, -0.3405], [0.1257, -0.313, 0.4424], [0.0867, -0.1095, 0.4897], [-0.2843, -0.0009, -0.2986], [0.2112, 0.1334, 0.1342], [0.0988, -0.1159, 0.3464], [-0.0316, -0.0589, 0.1074], [-0.0924, 0.0514, -0.1287], [0.0081, -0.1483, 0.2972], [-0.0461, 0.1941, -0.2757], [0.2591, 0.0293, 0.3428], [0.1664, -0.2131, 0.4331]]}

Bonds of each atom but hydrogen, with their lengths:
C1: C9 0.1501, C10 0.1464, H13 0.1093, H16 0.1090
C3: C4 0.1447, C7 0.1348, H19 0.1083
C4: C3 0.1447, C11 0.1344, H17 0.1085
C7: C3 0.1348, H8 0.1085, C20 0.1446
C9: C1 0.1501, C20 0.1339, H22 0.1084
C10: C1 0.1464, C12 0.1205
C11: C4 0.1344, C18 0.1471, H23 0.1083
C12: H6 0.1061, C10 0.1205
O15: C18 0.1440, C24 0.1424
C18: C11 0.1471, O15 0.1440, H21 0.1082, C24 0.1467
C20: H2 0.1086, C7 0.1446, C9 0.1339
C24: H5 0.1083, H14 0.1083, O15 0.1424, C18 0.1467

Double bonds: C3=C7, C4=C11, C9=C20
Triple bond: C10#C12

SMILES: C#CC/C=C/C=C/C=C\[C@H]1CO1

Atoms in the order of the SMILES: C12, C10, C1, C9, C20, C7, C3, C4, C11, C18, C24, O15


{"atoms": ["H", "H", "H", "H", "C", "C", "H", "H", "C", "C", "O", "C", "H", "O", "H", "C", "C", "C", "H", "H", "S", "H", "H"],
 "positions": [[0.255, 0.0013, 0.267], [0.0902, -0.0145, 0.0146], [-0.1849, -0.2814, -0.2538], [0.0827, 0.1145, -0.1555], [0.1426, 0.2342, 0.0104], [0.1324, 0.2029, -0.1187], [-0.1544, 0.1527, 0.0879], [0.2353, -0.1487, 0.1718], [-0.1796, -0.0074, -0.0444], [-0.1301, -0.1273, -0.1169], [-0.016, -0.1678, -0.1069], [0.0321, 0.041, 0.088], [0.2104, -0.1505, 0.3474], [0.0962, 0.1647, 0.1178], [-0.2815, 0.0224, -0.0651], [-0.2306, -0.1955, -0.2059], [-0.1082, 0.0661, 0.0419], [0.1992, -0.0913, 0.2568], [-0.3168, -0.227, -0.147], [0.1767, 0.2701, -0.1905], [0.0234, -0.0568, 0.2388], [-0.2669, -0.1256, -0.2813], [0.1924, 0.3241, 0.0437]]}

Bonds of each atom but hydrogen, with their lengths:
C5: C6 0.1332, O14 0.1361, H23 0.1080
C6: H4 0.1079, C5 0.1332, H20 0.1079
C9: C10 0.1486, H15 0.1082, C17 0.1340
C10: C9 0.1486, O11 0.1215, C16 0.1506
O11: C10 0.1215
C12: H2 0.1088, O14 0.1425, C17 0.1498, S21 0.1799
O14: C5 0.1361, C12 0.1425
C16: H3 0.1085, C10 0.1506, H19 0.1090, H22 0.1090
C17: H7 0.1084, C9 0.1340, C12 0.1498
C18: H1 0.1086, H8 0.1087, H13 0.1088, S21 0.1801
S21: C12 0.1799, C18 0.1801

Double bonds: C5=C6, C9=C17, C10=O11

SMILES: C=CO[C@H](/C=C\C(C)=O)SC

Atoms in the order of the SMILES: C6, C5, O14, C12, C17, C9, C10, C16, O11, S21, C18


{"atoms": ["H", "H", "N", "H", "C", "H", "C", "H", "H", "C", "H", "O", "C", "H", "H", "H", "H", "C", "C", "C", "H", "H", "C"],
 "positions": [[0.1041, 0.2018, -0.0925], [-0.057, 0.2745, -0.0865], [0.2682, -0.2863, 0.1474], [-0.0859, -0.051, -0.1876], [0.1195, -0.2597, -0.066], [-0.0589, 0.2607, 0.16], [0.04, -0.0383, 0.0256], [0.1834, -0.2636, -0.1542], [0.0516, -0.3448, -0.0724], [0.2024, -0.2743, 0.0532], [-0.0267, 0.1349, -0.1889], [-0.0341, -0.1316, -0.1841], [-0.0027, 0.1801, -0.0925], [-0.2173, 0.0036, 0.1147], [-0.0295, 0.1073, 0.2429], [-0.2244, 0.0094, -0.0607], [-0.2454, 0.1574, 0.0322], [-0.0041, 0.1665, 0.1549], [-0.0393, 0.0909, 0.0268], [0.0391, -0.1327, -0.0688], [0.1026, 0.1887, 0.1587], [0.1048, -0.0569, 0.1103], [-0.1902, 0.0634, 0.0278]]}

Bonds of each atom but hydrogen, with their lengths:
N3: C10 0.1155
C5: H8 0.1090, H9 0.1091, C10 0.1459, C20 0.1503
C7: C19 0.1516, C20 0.1335, H22 0.1083
C10: N3 0.1155, C5 0.1459
O12: H4 0.0959, C20 0.1366
C13: H1 0.1090, H2 0.1091, H11 0.1091, C19 0.1534
C18: H6 0.1091, H15 0.1091, C19 0.1529, H21 0.1091
C19: C7 0.1516, C13 0.1534, C18 0.1529, C23 0.1534
C20: C5 0.1503, C7 0.1335, O12 0.1366
C23: H14 0.1089, H16 0.1092, H17 0.1091, C19 0.1534

Double bond: C7=C20
Triple bond: N3#C10

SMILES: CC(C)(C)/C=C(\O)CC#N

Atoms in the order of the SMILES: C18, C19, C23, C13, C7, C20, O12, C5, C10, N3